Electron affinities of radicals (computed, gas phase, 298.15 K, ±0.5 kcal/mol)

{"radical": "C[Si](C)(C)C1=CC=N[N]1", "anion": "C[Si](C)(C)c1ccn[n-]1", "electron_affinity_kcal_per_mol": 71.3}
{"radical": "[CH2]C(=O)C1CC(CO)OC1=O", "anion": "[CH2-]C(=O)C1CC(CO)OC1=O", "electron_affinity_kcal_per_mol": 55.5}
{"radical": "CC(=O)[C]1CC(CO)OC1=O", "anion": "CC(=O)[C-]1CC(CO)OC1=O", "electron_affinity_kcal_per_mol": 68.6}
{"radical": "CC(=O)C1CC(C[O])OC1=O", "anion": "CC(=O)C1CC(C[O-])OC1=O", "electron_affinity_kcal_per_mol": 65.7}
{"radical": "CN(C)CSCC[O]", "anion": "CN(C)CSCC[O-]", "electron_affinity_kcal_per_mol": 53.6}
{"radical": "[CH2]C(=O)CC(=O)Nc1cccc(C2CC2)c1", "anion": "[CH2-]C(=O)CC(=O)Nc1cccc(C2CC2)c1", "electron_affinity_kcal_per_mol": 63.7}
{"radical": "CC(=O)[CH]C(=O)Nc1cccc(C2CC2)c1", "anion": "CC(=O)[CH-]C(=O)Nc1cccc(C2CC2)c1", "electron_affinity_kcal_per_mol": 71.3}
{"radical": "CC(=O)CC(=O)[N]c1cccc(C2CC2)c1", "anion": "CC(=O)CC(=O)[N-]c1cccc(C2CC2)c1", "electron_affinity_kcal_per_mol": 69.1}
{"radical": "O=C[CH]C(O)=C[N+](=O)[O-]", "anion": "O=C[CH-]C(O)=C[N+](=O)[O-]", "electron_affinity_kcal_per_mol": 80.3}
{"radical": "[O]C(=C[N+](=O)[O-])CC=O", "anion": "O=CCC([O-])=C[N+](=O)[O-]", "electron_affinity_kcal_per_mol": 85.2}
{"radical": "C[Si](C)(C)[CH]C(=O)C(O)S(C)(=O)=O", "anion": "C[Si](C)(C)[CH-]C(=O)C(O)S(C)(=O)=O", "electron_affinity_kcal_per_mol": 72.4}
{"radical": "C[Si](C)(C)CC(=O)[C](O)S(C)(=O)=O", "anion": "C[Si](C)(C)CC(=O)[C-](O)S(C)(=O)=O", "electron_affinity_kcal_per_mol": 58.8}
{"radical": "[CH2]S(=O)(=O)C(O)C(=O)C[Si](C)(C)C", "anion": "[CH2-]S(=O)(=O)C(O)C(=O)C[Si](C)(C)C", "electron_affinity_kcal_per_mol": 60.5}
{"radical": "[CH2]C(=O)OC(=C=O)CCF", "anion": "[CH2-]C(=O)OC(=C=O)CCF", "electron_affinity_kcal_per_mol": 54.9}